# Computed geometry (isolated molecules, Å, at the energy minimum)

## Cc1cnccc1Cl, C6H6ClN

14
C6H6ClN
C 1.444 -0.777 -1.266
C 0.333 -0.217 -0.435
C -0.935 0.010 -0.971
N -1.978 0.503 -0.303
C -1.785 0.800 0.983
C -0.574 0.623 1.638
C 0.487 0.107 0.910
Cl 2.012 -0.133 1.687
H 1.810 -1.713 -0.845
H 1.101 -0.962 -2.281
H 2.288 -0.089 -1.304
H -1.109 -0.227 -2.014
H -2.636 1.200 1.518
H -0.458 0.876 2.681

Rotational constants (GHz): 2.952, 1.546, 1.021

## C#CC[C@@]1(Cl)CSS[C@@H]1Cl, C6H6Cl2S2

16
C6H6Cl2S2
C 2.411 1.821 0.715
C 1.764 1.035 0.071
C 0.971 0.077 -0.690
C -0.522 0.093 -0.326
Cl -1.214 1.628 -0.930
C -1.251 -1.069 -0.987
S -0.855 -2.601 -0.081
S -0.119 -1.654 1.644
C -0.733 -0.035 1.190
Cl -2.444 0.200 1.642
H 2.988 2.517 1.272
H 1.047 0.299 -1.755
H 1.357 -0.930 -0.528
H -0.930 -1.186 -2.021
H -2.323 -0.902 -0.946
H -0.147 0.705 1.730

Rotational constants (GHz): 0.900, 0.685, 0.587

## C#CC[C@@]1(Cl)CSS[C@H]1Cl, C6H6Cl2S2

16
C6H6Cl2S2
C 2.012 -2.407 -0.072
C 0.952 -1.855 0.079
C -0.317 -1.164 0.276
C -0.340 0.237 -0.351
Cl -0.196 0.044 -2.127
C -1.647 0.951 -0.028
S -1.483 2.749 -0.283
S 0.580 2.755 -0.599
C 0.822 1.135 0.106
Cl 0.879 1.157 1.902
H 2.940 -2.905 -0.205
H -0.515 -1.067 1.343
H -1.128 -1.743 -0.166
H -1.887 0.791 1.021
H -2.449 0.573 -0.657
H 1.777 0.748 -0.238

Rotational constants (GHz): 1.059, 0.676, 0.534

## Fc1ccc(CCOc2ccccc2)cc1, C14H13FO

29
C14H13FO
F 4.010 3.841 -2.498
C 3.446 2.784 -1.889
C 3.272 2.819 -0.518
C 2.687 1.721 0.102
C 2.285 0.605 -0.632
C 1.602 -0.551 0.044
C 0.104 -0.323 0.113
O -0.464 -1.436 0.781
C -1.812 -1.429 0.975
C -2.664 -0.424 0.529
C -4.032 -0.526 0.785
C -4.549 -1.608 1.480
C -3.684 -2.608 1.923
C -2.325 -2.524 1.674
C 2.482 0.610 -2.012
C 3.065 1.698 -2.654
H 3.589 3.686 0.042
H 2.545 1.732 1.175
H 1.981 -0.680 1.058
H 1.791 -1.478 -0.497
H -0.314 -0.230 -0.895
H -0.116 0.599 0.659
H -2.287 0.430 -0.012
H -4.691 0.256 0.434
H -5.609 -1.677 1.675
H -4.072 -3.458 2.466
H -1.641 -3.289 2.010
H 2.179 -0.250 -2.596
H 3.224 1.711 -3.721

Rotational constants (GHz): 1.776, 0.170, 0.165

## OB(O)c1cnc2cc(Br)cc(Br)c2c1, C9H6BBr2NO2

21
C9H6BBr2NO2
O 3.521 -0.065 2.072
B 2.843 0.606 1.096
O 3.317 1.698 0.429
C 1.421 0.089 0.718
C 0.858 -1.049 1.356
N -0.331 -1.543 1.102
C -1.084 -0.916 0.154
C -2.365 -1.455 -0.114
C -3.154 -0.859 -1.057
Br -4.865 -1.558 -1.433
C -2.734 0.279 -1.777
C -1.495 0.800 -1.518
Br -0.953 2.326 -2.491
C -0.627 0.229 -0.551
C 0.659 0.719 -0.239
H 4.390 0.276 2.286
H 4.189 1.996 0.686
H 1.435 -1.564 2.114
H -2.684 -2.325 0.438
H -3.381 0.726 -2.516
H 1.040 1.589 -0.755

Rotational constants (GHz): 0.502, 0.186, 0.136

## COC(=O)c1c(N)c(C)c(NC(N)=O)c(OC(F)(F)F)c1[N+](=O)[O-], C11H11F3N4O6

35
C11H11F3N4O6
C 4.407 -2.061 -1.500
O 3.109 -1.461 -1.381
C 2.489 -1.692 -0.225
O 2.907 -2.459 0.614
C 1.212 -0.945 -0.115
C 0.119 -1.535 0.547
N 0.242 -2.768 1.133
C -1.151 -0.914 0.522
C -2.331 -1.654 1.071
C -1.274 0.346 -0.044
N -2.505 1.024 -0.074
C -3.140 1.383 1.117
N -4.190 2.245 0.915
O -2.792 0.992 2.206
C -0.169 0.971 -0.640
O -0.348 2.225 -1.219
C -0.062 3.299 -0.434
F -0.762 3.296 0.698
F 1.221 3.350 -0.106
F -0.375 4.377 -1.123
C 1.038 0.311 -0.700
N 2.178 0.999 -1.318
O 3.143 1.214 -0.604
O 2.066 1.318 -2.489
H 4.776 -1.753 -2.470
H 5.054 -1.698 -0.707
H 4.326 -3.142 -1.438
H -0.462 -3.013 1.805
H 1.183 -3.045 1.363
H -3.258 -1.219 0.712
H -2.297 -2.696 0.754
H -2.354 -1.611 2.161
H -2.559 1.724 -0.797
H -4.678 2.208 0.038
H -4.764 2.383 1.727

Rotational constants (GHz): 0.352, 0.207, 0.142